Bonds broken and formed (calculated, gas phase, 298.15 K, bond dissociation enthalpies in kJ/mol, from a machine-learned potential, ±2 kJ/mol):

CC(C)(C)c1nc(CN)c[nH]1 + hydrogen chloride (Cl) → CC(C)(Cl)c1nc(CN)c[nH]1 + methane (C)
Broken: C-C in CC(C)(C)c1nc(CN)c[nH]1 315, Cl-H in hydrogen chloride (Cl) 431
Formed: C-Cl in CC(C)(Cl)c1nc(CN)c[nH]1 305, C-H in methane (C) 438
ΔH = 746 - 743 = 3 kJ/mol

ON=C(S)c1nn[nH]n1 + hydrogen fluoride (F) → Fc1nn[nH]n1 + ON=CS
Broken: C-C in ON=C(S)c1nn[nH]n1 495, F-H in hydrogen fluoride (F) 570
Formed: C-F in Fc1nn[nH]n1 552, C-H in ON=CS 442
ΔH = 1065 - 994 = 71 kJ/mol